Conformers, computed (isolated molecules, atoms numbered as in the SMILES, hydrogens last, ±0.004 eV):

NCc1cccc(B(O)O)c1COC1CSC1

conformer  shape                                                                                                                          ΔE (eV)
1          H18-N1-C2-C3 -174°; N1-C2-C3-C4 106°; C6-C7-B8-O9 23°; C7-B8-O9-H25 -178°; C7-B8-O10-H26 4°; hydrogen bond O10-H···O13 1.72 Å  0.000
2          H18-N1-C2-C3 -56°; N1-C2-C3-C4 108°; C6-C7-B8-O9 148°; C7-B8-O9-H25 -2°; C7-B8-O10-H26 176°; hydrogen bond O9-H···O13 1.82 Å   0.018
3          H18-N1-C2-C3 -55°; N1-C2-C3-C4 91°; C6-C7-B8-O9 -139°; C7-B8-O9-H25 178°; C7-B8-O10-H26 6°                                     0.254
4          H18-N1-C2-C3 -176°; N1-C2-C3-C4 118°; C6-C7-B8-O9 -123°; C7-B8-O9-H25 -176°; C7-B8-O10-H26 -176°                               0.290
5          H18-N1-C2-C3 71°; N1-C2-C3-C4 11°; C6-C7-B8-O9 156°; C7-B8-O9-H25 -178°; C7-B8-O10-H26 177°                                    0.369

C[S@@](=O)/C=C\C=C/C=O

conformer  shape                                                  ΔE (eV)
1          C1-S2-C4-C5 -121°; C4-C5-C6-C7 176°; C6-C7-C8-O9 -6°   0.000
2          C1-S2-C4-C5 -122°; C4-C5-C6-C7 179°; C6-C7-C8-O9 179°  0.008
3          C1-S2-C4-C5 111°; C4-C5-C6-C7 -172°; C6-C7-C8-O9 9°    0.031
4          C1-S2-C4-C5 130°; C4-C5-C6-C7 -51°; C6-C7-C8-O9 170°   0.150
5          C1-S2-C4-C5 127°; C4-C5-C6-C7 57°; C6-C7-C8-O9 -180°   0.185

C[S@@](=O)/C=C\C=C\C=O

conformer  shape                                                   ΔE (eV)
1          C1-S2-C4-C5 -122°; C4-C5-C6-C7 179°; C6-C7-C8-O9 -180°  0.000
2          C1-S2-C4-C5 115°; C4-C5-C6-C7 -176°; C6-C7-C8-O9 -179°  0.043
3          C1-S2-C4-C5 111°; C4-C5-C6-C7 -176°; C6-C7-C8-O9 -1°    0.124
4          C1-S2-C4-C5 -123°; C4-C5-C6-C7 178°; C6-C7-C8-O9 0°     0.140
5          C1-S2-C4-C5 157°; C4-C5-C6-C7 39°; C6-C7-C8-O9 180°     0.210

CC(=O)[C@@H]1CCSC[C@@H]1C(=O)OC[C@](C)(CC=O)c1ccnnc1

conformer  shape                                                                                                                                         ΔE (eV)
1          C1-C2-C4-C5 177°; C8-C9-C10-O11 36°; C9-C10-O12-C13 -180°; C10-O12-C13-C14 174°; O12-C13-C14-C15 177°; C2 on C4 equatorial; C10 on C9 axial   0.000
2          C1-C2-C4-C5 -7°; C8-C9-C10-O11 -149°; C9-C10-O12-C13 174°; C10-O12-C13-C14 96°; O12-C13-C14-C15 168°; C2 on C4 equatorial; C10 on C9 axial    0.042
3          C1-C2-C4-C5 -37°; C8-C9-C10-O11 56°; C9-C10-O12-C13 172°; C10-O12-C13-C14 180°; O12-C13-C14-C15 -72°; C2 on C4 equatorial; C10 on C9 axial    0.105
4          C1-C2-C4-C5 -54°; C8-C9-C10-O11 31°; C9-C10-O12-C13 -173°; C10-O12-C13-C14 -98°; O12-C13-C14-C15 -53°; C2 on C4 axial; C10 on C9 equatorial   0.134
5          C1-C2-C4-C5 -94°; C8-C9-C10-O11 -129°; C9-C10-O12-C13 -176°; C10-O12-C13-C14 176°; O12-C13-C14-C15 64°; C2 on C4 axial; C10 on C9 equatorial  0.188

C#C[C@@]1(Cl)C[C@@H]2NC[C@@H]2C[C@H]1NC(=O)N[C@@H]1CCCN[C@H]1OC

conformer  shape                                                                                                           ΔE (eV)
1          C10-C11-N12-C13 -79°; C11-N12-C13-O14 11°; N12-C13-N15-C16 -175°; C13-N15-C16-C17 -166°; N20-C21-O22-C23 -68°   0.000
2          C10-C11-N12-C13 -119°; C11-N12-C13-O14 12°; N12-C13-N15-C16 -168°; C13-N15-C16-C17 -74°; N20-C21-O22-C23 -66°   0.020
3          C10-C11-N12-C13 -129°; C11-N12-C13-O14 15°; N12-C13-N15-C16 -162°; C13-N15-C16-C17 -133°; N20-C21-O22-C23 -69°  0.042
4          C10-C11-N12-C13 -78°; C11-N12-C13-O14 11°; N12-C13-N15-C16 -171°; C13-N15-C16-C17 -164°; N20-C21-O22-C23 -147°  0.127
5          C10-C11-N12-C13 -140°; C11-N12-C13-O14 10°; N12-C13-N15-C16 -169°; C13-N15-C16-C17 -75°; N20-C21-O22-C23 -67°   0.146

C#C[C@@]1(Cl)C[C@@H]2NC[C@H]2C[C@@H]1NC(=O)N[C@@H]1CCCN[C@H]1OC

conformer  shape                                                                                                                                                                                                                                                 ΔE (eV)
1          C10-C11-N12-C13 76°; C11-N12-C13-O14 -10°; N12-C13-N15-C16 12°; C13-N15-C16-C17 -171°; N20-C21-O22-C23 -66°; C2 on C3 axial; Cl4 on C3 equatorial; N7 on C6 equatorial; C8 on C9 equatorial; N12 on C11 axial; N15 on C16 axial; O22 on C21 axial     0.000
2          C10-C11-N12-C13 131°; C11-N12-C13-O14 -18°; N12-C13-N15-C16 170°; C13-N15-C16-C17 -160°; N20-C21-O22-C23 -68°; C2 on C3 axial; Cl4 on C3 equatorial; N7 on C6 equatorial; C8 on C9 equatorial; N12 on C11 axial; N15 on C16 axial; O22 on C21 axial   0.025
3          C10-C11-N12-C13 95°; C11-N12-C13-O14 -1°; N12-C13-N15-C16 -173°; C13-N15-C16-C17 -166°; N20-C21-O22-C23 -67°; C2 on C3 axial; Cl4 on C3 equatorial; N7 on C6 equatorial; C8 on C9 equatorial; N12 on C11 axial; N15 on C16 axial; O22 on C21 axial    0.063
4          C10-C11-N12-C13 81°; C11-N12-C13-O14 -16°; N12-C13-N15-C16 -169°; C13-N15-C16-C17 -76°; N20-C21-O22-C23 -64°                                                                                                                                          0.177
5          C10-C11-N12-C13 133°; C11-N12-C13-O14 -24°; N12-C13-N15-C16 -174°; C13-N15-C16-C17 -169°; N20-C21-O22-C23 -67°; C2 on C3 axial; Cl4 on C3 equatorial; N7 on C6 equatorial; C8 on C9 equatorial; N12 on C11 axial; N15 on C16 axial; O22 on C21 axial  0.178